Calculated reaction energies (gas phase, 298.15 K, machine-learned potential, ±2 kJ/mol)

reaction	type	ΔH (kJ/mol)	Gibbs energy of reaction (kJ/mol)	log10 K
CNc1nnc[nH]1 + O[N+](=O)[O-] (nitric acid) → CNc1nnc([N+](=O)[O-])[nH]1 + O (water)	nitration of the aromatic ring with nitric acid	-103	-98	17.1
C#CCC(O)OC + C (methane) → C#CC (propyne) + COC(C)O	exchange of groups with methane	7	2	-0.3
CC(O)CC#N + ClCl (chlorine) → N#CCC(O)CCl + Cl (hydrogen chloride)	chlorination of a saturated carbon	-116	-113	19.8
NCC(=O)CCO + CN (methylamine) → CN=C(CN)CCO + O (water)	imine formation with methylamine	11	15	-2.7